# Bond dissociation enthalpy by substituent, computed (gas phase, 298.15 K, ±2 kJ/mol)

{"substituent": "2-furyl", "molecule": "O=C(O)C(C(=O)O)c1ccco1", "product": "O=C(O)[C](C(=O)O)c1ccco1 + [H]", "bond_dissociation_enthalpy_kj_per_mol": 316.4}
{"substituent": "vinyl", "molecule": "C=CC(C(=O)O)C(=O)O", "product": "C=C[C](C(=O)O)C(=O)O + [H]", "bond_dissociation_enthalpy_kj_per_mol": 341.8}
{"substituent": "4-methoxyphenyl", "molecule": "COc1ccc(C(C(=O)O)C(=O)O)cc1", "product": "COc1ccc([C](C(=O)O)C(=O)O)cc1 + [H]", "bond_dissociation_enthalpy_kj_per_mol": 347.8}
{"substituent": "4-methylphenyl", "molecule": "Cc1ccc(C(C(=O)O)C(=O)O)cc1", "product": "Cc1ccc([C](C(=O)O)C(=O)O)cc1 + [H]", "bond_dissociation_enthalpy_kj_per_mol": 353.9}
{"substituent": "dimethylamino", "molecule": "CN(C)C(C(=O)O)C(=O)O", "product": "CN(C)[C](C(=O)O)C(=O)O + [H]", "bond_dissociation_enthalpy_kj_per_mol": 354.5}
{"substituent": "isopropenyl", "molecule": "C=C(C)C(C(=O)O)C(=O)O", "product": "C=C(C)[C](C(=O)O)C(=O)O + [H]", "bond_dissociation_enthalpy_kj_per_mol": 364.6}
{"substituent": "ethyl", "molecule": "CCC(C(=O)O)C(=O)O", "product": "CC[C](C(=O)O)C(=O)O + [H]", "bond_dissociation_enthalpy_kj_per_mol": 368.9}
{"substituent": "cyclopropyl", "molecule": "O=C(O)C(C(=O)O)C1CC1", "product": "O=C(O)[C](C(=O)O)C1CC1 + [H]", "bond_dissociation_enthalpy_kj_per_mol": 369.2}
{"substituent": "carbamoyl", "molecule": "NC(=O)C(C(=O)O)C(=O)O", "product": "NC(=O)[C](C(=O)O)C(=O)O + [H]", "bond_dissociation_enthalpy_kj_per_mol": 371.5}
{"substituent": "cyclobutyl", "molecule": "O=C(O)C(C(=O)O)C1CCC1", "product": "O=C(O)[C](C(=O)O)C1CCC1 + [H]", "bond_dissociation_enthalpy_kj_per_mol": 374.5}
{"substituent": "4-(trifluoromethyl)phenyl", "molecule": "O=C(O)C(C(=O)O)c1ccc(C(F)(F)F)cc1", "product": "O=C(O)[C](C(=O)O)c1ccc(C(F)(F)F)cc1 + [H]", "bond_dissociation_enthalpy_kj_per_mol": 374.6}
{"substituent": "4-pyridyl", "molecule": "O=C(O)C(C(=O)O)c1ccncc1", "product": "O=C(O)[C](C(=O)O)c1ccncc1 + [H]", "bond_dissociation_enthalpy_kj_per_mol": 376.6}
{"substituent": "carboxymethyl", "molecule": "O=C(O)CC(C(=O)O)C(=O)O", "product": "O=C(O)C[C](C(=O)O)C(=O)O + [H]", "bond_dissociation_enthalpy_kj_per_mol": 378.0}
{"substituent": "methylsulfinyl", "molecule": "CS(=O)C(C(=O)O)C(=O)O", "product": "CS(=O)[C](C(=O)O)C(=O)O + [H]", "bond_dissociation_enthalpy_kj_per_mol": 378.2}
{"substituent": "methoxymethyl", "molecule": "COCC(C(=O)O)C(=O)O", "product": "COC[C](C(=O)O)C(=O)O + [H]", "bond_dissociation_enthalpy_kj_per_mol": 378.7}
{"substituent": "dimethylphosphino", "molecule": "CP(C)C(C(=O)O)C(=O)O", "product": "CP(C)[C](C(=O)O)C(=O)O + [H]", "bond_dissociation_enthalpy_kj_per_mol": 378.7}
{"substituent": "cyanomethyl", "molecule": "N#CCC(C(=O)O)C(=O)O", "product": "N#CC[C](C(=O)O)C(=O)O + [H]", "bond_dissociation_enthalpy_kj_per_mol": 381.1}
{"substituent": "H", "molecule": "O=C(O)CC(=O)O", "product": "O=C(O)[CH]C(=O)O + [H]", "bond_dissociation_enthalpy_kj_per_mol": 390.4}
{"substituent": "nitro", "molecule": "O=C(O)C(C(=O)O)[N+](=O)[O-]", "product": "O=C(O)[C](C(=O)O)[N+](=O)[O-] + [H]", "bond_dissociation_enthalpy_kj_per_mol": 398.5}
{"substituent": "trimethylsilyl", "molecule": "C[Si](C)(C)C(C(=O)O)C(=O)O", "product": "C[Si](C)(C)[C](C(=O)O)C(=O)O + [H]", "bond_dissociation_enthalpy_kj_per_mol": 401.7}